Conformers, calculated (isolated molecules, atoms numbered as in the SMILES, hydrogens last, machine-learned potential, ±0.004 eV):

**O=S(=O)(NC1CCCCC1)[C@H]1NCC[C@H]2CSCCN[C@@H]21**

conformer: shape | relative energy (eV)
- 1: O1-S2-N4-C5 115°; S2-N4-C5-C6 -156°; O1-S2-C11-N12 71°; N4 on C5 axial; S2 on C11 equatorial; C16 on C15 equatorial; N20 on C21 equatorial; hydrogen bond N20-H···O3 2.08 Å | 0.000
- 2: O1-S2-N4-C5 -155°; S2-N4-C5-C6 88°; O1-S2-C11-N12 -55°; hydrogen bond N20-H···O3 2.15 Å | 0.062
- 3: O1-S2-N4-C5 -44°; S2-N4-C5-C6 97°; O1-S2-C11-N12 168°; hydrogen bond N20-H···O1 2.27 Å | 0.108
- 4: O1-S2-N4-C5 -136°; S2-N4-C5-C6 79°; O1-S2-C11-N12 61° | 0.135
- 5: O1-S2-N4-C5 14°; S2-N4-C5-C6 -118°; O1-S2-C11-N12 47°; hydrogen bond N20-H···O3 2.10 Å | 0.166

**O=S(=O)(NC1CCCCC1)[C@H]1NCC[C@@H]2CSCCN[C@H]21**

- 1: O1-S2-N4-C5 16°; S2-N4-C5-C6 -90°; O1-S2-C11-N12 -49°; N4 on C5 axial; S2 on C11 axial; C16 on C15 equatorial; N20 on C21 equatorial | 0.000
- 2: O1-S2-N4-C5 37°; S2-N4-C5-C6 -119°; O1-S2-C11-N12 -45°; N4 on C5 axial; S2 on C11 axial; C16 on C15 equatorial; N20 on C21 equatorial | 0.010
- 3: O1-S2-N4-C5 -43°; S2-N4-C5-C6 -142°; O1-S2-C11-N12 163°; hydrogen bond N20-H···O1 2.14 Å | 0.225
- 4: O1-S2-N4-C5 45°; S2-N4-C5-C6 -170°; O1-S2-C11-N12 -87°; hydrogen bond N4-H···N20 2.06 Å | 0.235

**O=S(=O)(NC1CCCCC1)[C@H]1NCC[C@@H]2CSCCN[C@@H]21**

- 1: O1-S2-N4-C5 19°; S2-N4-C5-C6 150°; O1-S2-C11-N12 -59°; N4 on C5 axial; S2 on C11 axial; C16 on C15 equatorial; N20 on C21 axial | 0.000
- 2: O1-S2-N4-C5 -120°; S2-N4-C5-C6 141°; O1-S2-C11-N12 59°; N4 on C5 axial; S2 on C11 axial; C16 on C15 equatorial; N20 on C21 axial | 0.111
- 3: O1-S2-N4-C5 45°; S2-N4-C5-C6 -109°; O1-S2-C11-N12 50° | 0.132
- 4: O1-S2-N4-C5 -144°; S2-N4-C5-C6 -149°; O1-S2-C11-N12 52° | 0.158
- 5: O1-S2-N4-C5 149°; S2-N4-C5-C6 -89°; O1-S2-C11-N12 167°; N4 on C5 equatorial; S2 on C11 equatorial; C16 on C15 axial; N20 on C21 equatorial | 0.206

**O=S(=O)(NC1CCCCC1)c1ccc2ccncc2c1**

- 1: O1-S2-N4-C5 -162°; S2-N4-C5-C6 89°; O1-S2-C11-C12 -42°; N4 on C5 equatorial | 0.000
- 2: O1-S2-N4-C5 -176°; S2-N4-C5-C6 101°; O1-S2-C11-C12 -158°; N4 on C5 equatorial | 0.003
- 3: O1-S2-N4-C5 20°; S2-N4-C5-C6 75°; O1-S2-C11-C12 -178°; N4 on C5 equatorial | 0.009
- 4: O1-S2-N4-C5 -51°; S2-N4-C5-C6 -145°; O1-S2-C11-C12 -168°; N4 on C5 axial | 0.025
- 5: O1-S2-N4-C5 22°; S2-N4-C5-C6 72°; O1-S2-C11-C12 10°; N4 on C5 equatorial | 0.048

**O=S(=O)(NC1CCCCC1)c1cccc2cocc12**

- 1: O1-S2-N4-C5 -163°; S2-N4-C5-C6 87°; O1-S2-C11-C12 141°; N4 on C5 equatorial | 0.000
- 2: O1-S2-N4-C5 153°; S2-N4-C5-C6 -160°; O1-S2-C11-C12 -131°; N4 on C5 equatorial | 0.023
- 3: O1-S2-N4-C5 151°; S2-N4-C5-C6 -85°; O1-S2-C11-C12 19°; N4 on C5 equatorial | 0.036
- 4: O1-S2-N4-C5 22°; S2-N4-C5-C6 70°; O1-S2-C11-C12 -165°; N4 on C5 equatorial | 0.068

**O=S(=O)(NC1CCCCC1)c1ccon1**

- 1: O1-S2-N4-C5 45°; S2-N4-C5-C6 142°; O1-S2-C11-C12 53°; N4 on C5 equatorial | 0.000
- 2: O1-S2-N4-C5 45°; S2-N4-C5-C6 -94°; O1-S2-C11-C12 51°; N4 on C5 axial | 0.033
- 3: O1-S2-N4-C5 31°; S2-N4-C5-C6 76°; O1-S2-C11-C12 40°; N4 on C5 equatorial | 0.046
- 4: O1-S2-N4-C5 31°; S2-N4-C5-C6 -154°; O1-S2-C11-C12 35°; N4 on C5 axial | 0.071